Enthalpies of isomers, calculated (isolated molecules, 298.15 K):

**C10H10N2O4S (±0.3 kcal/mol)**

| isomer | ΔH relative to the lowest isomer listed (kcal/mol) |
| --- | --- |
| COC(=O)O/N=C\c1cc(S)c(C(C)=O)cn1 | 2.9 |
| COC(=O)O/N=C/c1cc(S)c(C(C)=O)cn1 | 0.0 |

**C11H15NO2S (±0.2 kcal/mol)**

| isomer | ΔH relative to the lowest isomer listed (kcal/mol) |
| --- | --- |
| C/N=C(/Cc1ccccc1)CS(C)(=O)=O | 1.3 |
| C/N=C(\Cc1ccccc1)CS(C)(=O)=O | 0.0 |

**C9H12N2O2 (±0.6 kcal/mol)**

| isomer | ΔH relative to the lowest isomer listed (kcal/mol) |
| --- | --- |
| C=C[C@@H](CC#N)C[C@H](C=C)[N+](=O)[O-] | 98.6 |
| C=C[C@@H](OC/C=C/CC#N)C(N)=O | 37.7 |
| C=C(CC#N)CO/C=C\NC(C)=O | 35.1 |
| C=C[C@@H](CC#N)OC/C=C/C(N)=O | 34.2 |
| CC(=O)N[C@H]1C=C[C@@H](C(N)=O)C=C1 | 0.0 |

**C7H15NO (±0.19 kcal/mol)**

| isomer | ΔH relative to the lowest isomer listed (kcal/mol) |
| --- | --- |
| CC(C)C/C=N\CCO | 2.5 |
| CC(C)C/C=N/CCO | 0.0 |

**C7H9NO2 (±0.2 kcal/mol)**

| isomer | ΔH relative to the lowest isomer listed (kcal/mol) |
| --- | --- |
| C=C[C@@H]1NC(=O)[C@@H]1[C@H]1CO1 | 1.4 |
| C=C[C@@H]1NC(=O)[C@H]1[C@@H]1CO1 | 1.3 |
| C=C[C@@H]1NC(=O)[C@@H]1[C@@H]1CO1 | 0.2 |
| C=C[C@@H]1NC(=O)[C@H]1[C@H]1CO1 | 0.0 |

**C8H16 (±0.4 kcal/mol)**

| isomer | ΔH relative to the lowest isomer listed (kcal/mol) |
| --- | --- |
| CCCCCC1CC1 | 22.9 |
| CCC(C)(C)C1CC1 | 20.8 |
| CCC1(C(C)C)CC1 | 20.5 |
| C=C[C@@H](C)CC(C)C | 13.9 |
| C=C(C)CCC(C)C | 11.9 |
| CCC1(C)CCCC1 | 0.4 |
| CC[C@@H]1CCC[C@H]1C | 0.0 |

**C5H4F4N4O (±0.2 kcal/mol)**

| isomer | ΔH relative to the lowest isomer listed (kcal/mol) |
| --- | --- |
| O/C=C(\C(F)F)n1nnnc1C(F)F | 1.0 |
| O/C=C(/C(F)F)n1nnnc1C(F)F | 0.0 |

**C4H7ClN2O (±0.4 kcal/mol)**

| isomer | ΔH relative to the lowest isomer listed (kcal/mol) |
| --- | --- |
| CC(=O)N[N@@]1C[C@@H]1Cl | 49.9 |
| CC(=O)N[C@@H]1C[N@@]1Cl | 48.5 |
| NCCC(=O)/N=C\Cl | 19.2 |
| NN1C[C@@H](Cl)CC1=O | 18.0 |
| N#C[C@@](O)(Cl)CCN | 17.5 |
| N[C@@H]1NC(=O)[C@H]1CCl | 12.8 |
| CC(=O)NC/N=C\Cl | 10.7 |
| NC(=O)C/C=N/CCl | 9.4 |
| NC(=O)C/N=C/CCl | 9.2 |
| NC(=O)/C=N/CCCl | 8.2 |
| N=C(CCl)CC(N)=O | 0.9 |
| N=C(CCCl)C(N)=O | 0.0 |